Bond dissociation enthalpies (computed, isolated molecules, 298.15 K, ±0.6 kcal/mol):

FC(F)(F)c1cccc(C=CCC2CC2)c1:

bond: radicals formed | bond dissociation enthalpy (kcal/mol)
- C-F: fluorine atom, [F] + F[C](F)c1cccc(C=CCC2CC2)c1 | 119.4
- C-C: FC(F)(F)c1c[c]ccc1 + [CH]=CCC1CC1 | 117.5
- C-H: FC(F)(F)c1[c]ccc(C=CCC2CC2)c1 + hydrogen atom, [H] | 114.5
- C-H: FC(F)(F)c1[c]c(C=CCC2CC2)ccc1 + hydrogen atom, [H] | 113.4
- C-H: FC(F)(F)c1c[c]cc(C=CCC2CC2)c1 + hydrogen atom, [H] | 113.2
- C-H: FC(F)(F)c1cc[c]c(C=CCC2CC2)c1 + hydrogen atom, [H] | 112.4
- C-C: F[C](F)F + [c]1cccc(C=CCC2CC2)c1 | 110.6
- C-H: FC(F)(F)c1cccc(C=CCC2[CH]C2)c1 + hydrogen atom, [H] | 108.9
- C-H: FC(F)(F)c1cccc(C=[C]CC2CC2)c1 + hydrogen atom, [H] | 108.3
- C-H: FC(F)(F)c1cccc(C=CC[C]2CC2)c1 + hydrogen atom, [H] | 106.8
- C-H: FC(F)(F)c1cccc([C]=CCC2CC2)c1 + hydrogen atom, [H] | 104.3
- C-C: [CH]=Cc1cccc(C(F)(F)F)c1 + [CH2]C1CC1 | 98.5
- C-C: [CH2]C=Cc1cccc(C(F)(F)F)c1 + [CH]1CC1 | 79.8
- C-H: FC(F)(F)c1cccc(C=C[CH]C2CC2)c1 + hydrogen atom, [H] | 79.3

FC(F)(F)c1cccc(C=CCS)c1:

- C-F: fluorine atom, [F] + F[C](F)c1cccc(C=CCS)c1 | 119.1
- C-C: FC(F)(F)c1c[c]ccc1 + [CH]=CCS | 117.6
- C-H: FC(F)(F)c1[c]ccc(C=CCS)c1 + hydrogen atom, [H] | 114.5
- C-H: FC(F)(F)c1[c]c(C=CCS)ccc1 + hydrogen atom, [H] | 113.6
- C-H: FC(F)(F)c1c[c]cc(C=CCS)c1 + hydrogen atom, [H] | 113.2
- C-H: FC(F)(F)c1cc[c]c(C=CCS)c1 + hydrogen atom, [H] | 112.5
- C-C: F[C](F)F + SCC=Cc1c[c]ccc1 | 110.4
- C-H: FC(F)(F)c1cccc(C=[C]CS)c1 + hydrogen atom, [H] | 107.9
- C-H: FC(F)(F)c1cccc([C]=CCS)c1 + hydrogen atom, [H] | 104.5
- C-C: [CH]=Cc1cccc(C(F)(F)F)c1 + [CH2]S | 95.3
- S-H: FC(F)(F)c1cccc(C=CC[S])c1 + hydrogen atom, [H] | 87.7
- C-H: FC(F)(F)c1cccc(C=C[CH]S)c1 + hydrogen atom, [H] | 78.4
- C-S: [CH2]C=Cc1cccc(C(F)(F)F)c1 + sulfanyl radical, [SH] | 56.1

Fc1cccc(C=CCC(F)(F)F)c1:

- C-F: F[C](F)CC=Cc1cccc(F)c1 + fluorine atom, [F] | 127.8
- C-F: fluorine atom, [F] + FC(F)(F)CC=Cc1c[c]ccc1 | 126.5
- C-C: Fc1c[c]ccc1 + [CH]=CCC(F)(F)F | 117.2
- C-H: Fc1[c]ccc(C=CCC(F)(F)F)c1 + hydrogen atom, [H] | 115.6
- C-H: Fc1[c]c(C=CCC(F)(F)F)ccc1 + hydrogen atom, [H] | 114.9
- C-H: Fc1cc[c]c(C=CCC(F)(F)F)c1 + hydrogen atom, [H] | 113.3
- C-H: Fc1c[c]cc(C=CCC(F)(F)F)c1 + hydrogen atom, [H] | 113.2
- C-H: Fc1cccc(C=[C]CC(F)(F)F)c1 + hydrogen atom, [H] | 109.9
- C-H: Fc1cccc([C]=CCC(F)(F)F)c1 + hydrogen atom, [H] | 104.6
- C-C: [CH]=Cc1cccc(F)c1 + [CH2]C(F)(F)F | 103.9
- C-H: Fc1cccc(C=C[CH]C(F)(F)F)c1 + hydrogen atom, [H] | 85.0
- C-C: [CH2]C=Cc1cccc(F)c1 + F[C](F)F | 81.6

N#CCC=Cc1cccc(C(=O)O)c1:

- C-C: [CH]=CCC#N + O=C(O)c1c[c]ccc1 | 118.1
- C-H: N#CCC=Cc1cc[c]c(C(=O)O)c1 + hydrogen atom, [H] | 114.3
- C-H: N#CCC=Cc1[c]ccc(C(=O)O)c1 + hydrogen atom, [H] | 113.4
- C-H: N#CCC=Cc1c[c]cc(C(=O)O)c1 + hydrogen atom, [H] | 113.2
- C-H: N#CCC=Cc1[c]c(C(=O)O)ccc1 + hydrogen atom, [H] | 113.1
- C-H: N#CC[C]=Cc1cccc(C(=O)O)c1 + hydrogen atom, [H] | 110.4
- C-O: N#CCC=Cc1cccc([C]=O)c1 + hydroxyl radical, [OH] | 109.8
- O-H: N#CCC=Cc1cccc(C([O])=O)c1 + hydrogen atom, [H] | 109.7
- C-C: N#CCC=Cc1c[c]ccc1 + O=[C]O | 106.9
- C-H: N#CCC=[C]c1cccc(C(=O)O)c1 + hydrogen atom, [H] | 105.8
- C-C: [C]#N + [CH2]C=Cc1cccc(C(=O)O)c1 | 101.4
- C-C: [CH2]C#N + [CH]=Cc1cccc(C(=O)O)c1 | 94.0
- C-H: N#C[CH]C=Cc1cccc(C(=O)O)c1 + hydrogen atom, [H] | 77.7

N#CCC=Cc1cccc(C2CC2)c1:

- C-C: [CH]=CCC#N + [c]1cccc(C2CC2)c1 | 117.7
- C-C: N#CCC=Cc1c[c]ccc1 + [CH]1CC1 | 112.8
- C-H: N#CCC=Cc1[c]c(C2CC2)ccc1 + hydrogen atom, [H] | 112.7
- C-H: N#CCC=Cc1c[c]cc(C2CC2)c1 + hydrogen atom, [H] | 112.5
- C-H: N#CCC=Cc1cc[c]c(C2CC2)c1 + hydrogen atom, [H] | 112.5
- C-H: N#CCC=Cc1[c]ccc(C2CC2)c1 + hydrogen atom, [H] | 112.3
- C-H: N#CC[C]=Cc1cccc(C2CC2)c1 + hydrogen atom, [H] | 110.1
- C-H: N#CCC=Cc1cccc(C2[CH]C2)c1 + hydrogen atom, [H] | 108.2
- C-H: N#CCC=[C]c1cccc(C2CC2)c1 + hydrogen atom, [H] | 104.9
- C-C: [C]#N + [CH2]C=Cc1cccc(C2CC2)c1 | 102.2
- C-H: N#CCC=Cc1cccc([C]2CC2)c1 + hydrogen atom, [H] | 97.7
- C-C: [CH2]C#N + [CH]=Cc1cccc(C2CC2)c1 | 94.1
- C-H: N#C[CH]C=Cc1cccc(C2CC2)c1 + hydrogen atom, [H] | 77.1

N#CCC=Cc1cccc(C=O)c1:

- C-C: [CH]=CCC#N + O=Cc1c[c]ccc1 | 117.9
- C-H: N#CCC=Cc1[c]c(C=O)ccc1 + hydrogen atom, [H] | 114.1
- C-H: N#CCC=Cc1cc[c]c(C=O)c1 + hydrogen atom, [H] | 113.8
- C-H: N#CCC=Cc1c[c]cc(C=O)c1 + hydrogen atom, [H] | 113.2
- C-H: N#CCC=Cc1[c]ccc(C=O)c1 + hydrogen atom, [H] | 112.5
- C-H: N#CC[C]=Cc1cccc(C=O)c1 + hydrogen atom, [H] | 110.5
- C-H: N#CCC=[C]c1cccc(C=O)c1 + hydrogen atom, [H] | 105.7
- C-C: [C]#N + [CH2]C=Cc1cccc(C=O)c1 | 101.3
- C-C: N#CCC=Cc1c[c]ccc1 + formyl radical, [CH]=O | 99.1
- C-C: [CH2]C#N + [CH]=Cc1cccc(C=O)c1 | 94.0
- C-H: N#CCC=Cc1cccc([C]=O)c1 + hydrogen atom, [H] | 91.2
- C-H: N#C[CH]C=Cc1cccc(C=O)c1 + hydrogen atom, [H] | 77.8

N#CCC=Cc1cccc(CN)c1:

- C-C: [CH]=CCC#N + NCc1c[c]ccc1 | 117.9
- C-H: N#CCC=Cc1cc[c]c(CN)c1 + hydrogen atom, [H] | 112.9
- C-H: N#CCC=Cc1[c]c(CN)ccc1 + hydrogen atom, [H] | 112.7
- C-H: N#CCC=Cc1c[c]cc(CN)c1 + hydrogen atom, [H] | 112.6
- C-H: N#CCC=Cc1[c]ccc(CN)c1 + hydrogen atom, [H] | 112.2
- C-H: N#CC[C]=Cc1cccc(CN)c1 + hydrogen atom, [H] | 110.4
- C-H: N#CCC=[C]c1cccc(CN)c1 + hydrogen atom, [H] | 104.9
- C-C: [C]#N + [CH2]C=Cc1cccc(CN)c1 | 101.4
- N-H: N#CCC=Cc1cccc(C[NH])c1 + hydrogen atom, [H] | 100.2
- C-C: N#CCC=Cc1c[c]ccc1 + [CH2]N | 95.5
- C-C: [CH2]C#N + [CH]=Cc1cccc(CN)c1 | 95.2
- C-H: N#CCC=Cc1cccc([CH]N)c1 + hydrogen atom, [H] | 80.6
- C-H: N#C[CH]C=Cc1cccc(CN)c1 + hydrogen atom, [H] | 77.3
- C-N: [CH2]c1cccc(C=CCC#N)c1 + amino radical, [NH2] | 73.4

N#CCC=Cc1cccc(N)c1:

- C-C: [CH]=CCC#N + Nc1c[c]ccc1 | 117.7
- C-H: N#CCC=Cc1cc[c]c(N)c1 + hydrogen atom, [H] | 113.6
- C-H: N#CCC=Cc1[c]ccc(N)c1 + hydrogen atom, [H] | 112.9
- C-H: N#CCC=Cc1[c]c(N)ccc1 + hydrogen atom, [H] | 112.8
- C-H: N#CCC=Cc1c[c]cc(N)c1 + hydrogen atom, [H] | 112.5
- C-H: N#CC[C]=Cc1cccc(N)c1 + hydrogen atom, [H] | 110.2
- C-H: N#CCC=[C]c1cccc(N)c1 + hydrogen atom, [H] | 104.9
- C-N: N#CCC=Cc1c[c]ccc1 + amino radical, [NH2] | 104.3
- C-C: [C]#N + [CH2]C=Cc1cccc(N)c1 | 101.4
- C-C: [CH2]C#N + [CH]=Cc1cccc(N)c1 | 94.1
- N-H: N#CCC=Cc1cccc([NH])c1 + hydrogen atom, [H] | 91.4
- C-H: N#C[CH]C=Cc1cccc(N)c1 + hydrogen atom, [H] | 77.1